**Computed bond strengths (gas phase, 298.15 K, ±2 kJ/mol)**

CSCC(=O)C=CCS:

bond: radicals formed; bond dissociation enthalpy (kJ/mol)
C-S: methyl radical, [CH3] + O=C(C=CCS)C[S]; 315
C-S: C[S] + [CH2]C(=O)C=CCS; 285
C-C: [CH2]SC + O=[C]C=CCS; 319
C-C: CSC[C]=O + [CH]=CCS; 408
C-C: [CH]=CC(=O)CSC + [CH2]S; 400
C-S: [CH2]C=CC(=O)CSC + sulfanyl radical, [SH]; 239
C-H: [CH2]SCC(=O)C=CCS + hydrogen atom, [H]; 396
C-H: CS[CH]C(=O)C=CCS + hydrogen atom, [H]; 355
C-H: CSCC(=O)[C]=CCS + hydrogen atom, [H]; 456
C-H: CSCC(=O)C=[C]CS + hydrogen atom, [H]; 452
C-H: CSCC(=O)C=C[CH]S + hydrogen atom, [H]; 329
S-H: CSCC(=O)C=CC[S] + hydrogen atom, [H]; 367

CSCC=CC(=O)CF:

C-S: methyl radical, [CH3] + O=C(C=CC[S])CF; 314
C-S: C[S] + [CH2]C=CC(=O)CF; 232
C-C: [CH2]SC + [CH]=CC(=O)CF; 401
C-C: [CH]=CCSC + O=[C]CF; 409
C-C: CSCC=C[C]=O + [CH2]F; 345
C-F: [CH2]C(=O)C=CCSC + fluorine atom, [F]; 436
C-H: [CH2]SCC=CC(=O)CF + hydrogen atom, [H]; 395
C-H: CS[CH]C=CC(=O)CF + hydrogen atom, [H]; 324
C-H: CSC[C]=CC(=O)CF + hydrogen atom, [H]; 455
C-H: CSCC=[C]C(=O)CF + hydrogen atom, [H]; 455
C-H: CSCC=CC(=O)[CH]F + hydrogen atom, [H]; 383

CSCC=CC(=O)CN:

C-S: methyl radical, [CH3] + NCC(=O)C=CC[S]; 315
C-S: C[S] + [CH2]C=CC(=O)CN; 236
C-C: [CH2]SC + [CH]=CC(=O)CN; 394
C-C: [CH]=CCSC + NC[C]=O; 403
C-C: CSCC=C[C]=O + [CH2]N; 322
C-N: [CH2]C(=O)C=CCSC + amino radical, [NH2]; 338
C-H: [CH2]SCC=CC(=O)CN + hydrogen atom, [H]; 395
C-H: CS[CH]C=CC(=O)CN + hydrogen atom, [H]; 332
C-H: CSC[C]=CC(=O)CN + hydrogen atom, [H]; 453
C-H: CSCC=[C]C(=O)CN + hydrogen atom, [H]; 456
C-H: CSCC=CC(=O)[CH]N + hydrogen atom, [H]; 319
N-H: CSCC=CC(=O)C[NH] + hydrogen atom, [H]; 419